# Calculated bond strengths (isolated molecules, 298.15 K, some bonds left out, machine-learned potential, ±2 kJ/mol)

## CC1NCCC1(Cl)CO

bond,radicals formed,bond dissociation enthalpy (kJ/mol)
O-H,CC1NCCC1(Cl)C[O] + hydrogen atom ([H]),443.9
C-H,[CH2]C1NCCC1(Cl)CO + hydrogen atom ([H]),426.5
C-H,CC1NC[CH]C1(Cl)CO + hydrogen atom ([H]),404.7
C-O,[CH2]C1(Cl)CCNC1C + hydroxyl radical ([OH]),398.0
C-H,CC1NCCC1(Cl)[CH]O + hydrogen atom ([H]),396.3
N-H,CC1[N]CCC1(Cl)CO + hydrogen atom ([H]),391.4
C-H,CC1N[CH]CC1(Cl)CO + hydrogen atom ([H]),388.1
C-Cl,CC1NCC[C]1CO + chlorine atom ([Cl]),362.4
C-C,CC1NCC[C]1Cl + [CH2]O,361.1

## N#CCCC(=O)c1cccs1

bond,radicals formed,bond dissociation enthalpy (kJ/mol)
C-C,[C]#N + [CH2]CC(=O)c1cccs1,506.2
C-H,N#CCCC(=O)c1cc[c]s1 + hydrogen atom ([H]),491.8
C-H,N#CCCC(=O)c1c[c]cs1 + hydrogen atom ([H]),485.2
C-H,N#CCCC(=O)c1[c]ccs1 + hydrogen atom ([H]),482.7
C-C,N#CCC[C]=O + [c]1cccs1,442.9
C-H,N#CC[CH]C(=O)c1cccs1 + hydrogen atom ([H]),394.0
C-H,N#C[CH]CC(=O)c1cccs1 + hydrogen atom ([H]),391.3
C-C,[CH2]CC#N + O=[C]c1cccs1,358.4
C-C,[CH2]C#N + [CH2]C(=O)c1cccs1,326.9